Calculated geometry and vibrations (gas phase, Å, at the energy minimum):

**C=C(/C=N\O)c1cc(C[C@H](C)[C@H](F)[C@@H](CN)N2CC2)co1, C15H22FN3O2**

Harmonic vibrations (cm^-1): 18, 20, 25, 37, 57, 72, 85, 97, 106, 123, 144, 158, 177, 202, 219, 236, 264, 271, 285, 311, 320, 338, 358, 363, 381, 424, 448, 464, 492, 522, 539, 598, 612, 629, 648, 691, 743, 760, 776, 787, 818, 822, 828, 857, 876, 892, 900, 910, 925, 927, 936, 938, 954, 980, 998, 1003, 1009, 1039, 1047, 1085, 1093, 1114, 1117, 1129, 1132, 1137, 1161, 1170, 1186, 1203, 1223, 1232, 1244, 1263, 1289, 1299, 1308, 1317, 1337, 1352, 1360, 1373, 1392, 1399, 1405, 1409, 1415, 1417, 1438, 1448, 1489, 1494, 1496, 1506, 1512, 1525, 1576, 1640, 1655, 1667, 1685, 2960, 3038, 3044, 3048, 3053, 3062, 3091, 3114, 3114, 3116, 3121, 3123, 3169, 3199, 3206, 3221, 3246, 3277, 3304, 3506, 3594, 3838
Zero-point energy: 9.832 eV
Entropy at 298.15 K (vibrations below 60 cm^-1 counted as 60): 645.3 J/(mol K)
Rotational constants (GHz): 0.690, 0.117, 0.105

43
C=C(/C=N\O)c1cc(C[C@H](C)[C@H](F)[C@@H](CN)N2CC2)co1 C15H22FN3O2
H -2.79 -2.56 1.90
C 0.73 -0.35 -1.30
O -2.43 -2.13 -1.95
C 2.65 0.67 2.86
H -1.31 -0.87 0.85
C 2.86 1.20 0.47
H -4.60 -2.97 1.91
H 3.56 3.56 1.47
H 4.76 1.68 -0.42
H -0.29 2.96 -1.54
C -1.46 -1.22 -0.16
C -4.94 -2.50 -0.83
H 1.42 -0.89 -0.64
H 1.16 -0.40 -2.30
H -7.19 -3.82 0.62
C 2.00 1.75 -0.67
H 2.70 1.19 3.80
F 2.73 1.61 -1.85
C -2.56 -1.89 -0.61
N 2.16 1.45 1.73
C 4.23 1.89 0.51
C 0.63 1.12 -0.87
C 1.34 0.36 2.24
H 3.91 3.81 -0.10
C -0.17 1.93 -1.88
H 1.87 2.82 -0.50
H 1.29 -0.54 1.65
H 4.80 1.43 1.32
C -3.73 -2.66 1.37
O -6.30 -3.48 0.66
H 0.43 0.66 2.73
H 3.03 0.13 0.31
H -4.82 -2.14 -1.84
N -6.11 -2.99 -0.63
N 4.22 3.33 0.73
H -0.98 -1.72 -3.37
C -3.77 -2.38 0.05
C -1.23 -1.61 -2.33
H -1.16 1.50 -2.01
H 0.33 1.94 -2.84
H 3.46 -0.02 2.67
C -0.59 -1.04 -1.28
H 0.13 1.17 0.10

**C1CC[C@H]2c3[nH]nnc3[C@H](OCc3nnon3)S[C@@H]2C1, C11H14N6O2S**

Harmonic vibrations (cm^-1): 25, 37, 64, 80, 92, 115, 139, 166, 210, 219, 260, 282, 311, 339, 354, 370, 378, 394, 414, 451, 472, 510, 574, 588, 650, 655, 685, 690, 718, 766, 769, 783, 804, 836, 860, 869, 899, 927, 933, 944, 967, 1004, 1012, 1024, 1044, 1062, 1074, 1079, 1088, 1117, 1121, 1127, 1137, 1208, 1214, 1231, 1238, 1250, 1269, 1280, 1301, 1316, 1327, 1334, 1345, 1367, 1372, 1377, 1380, 1389, 1393, 1400, 1403, 1477, 1489, 1492, 1495, 1496, 1507, 1514, 1594, 1640, 3014, 3017, 3024, 3027, 3031, 3035, 3064, 3076, 3086, 3088, 3092, 3101, 3137, 3663
Zero-point energy: 7.255 eV
Entropy at 298.15 K (vibrations below 60 cm^-1 counted as 60): 539.7 J/(mol K)
Rotational constants (GHz): 0.415, 0.321, 0.245

34
C1CC[C@H]2c3[nH]nnc3[C@H](OCc3nnon3)S[C@@H]2C1 C11H14N6O2S
C 2.29 1.77 2.10
H 3.08 2.11 2.77
H -1.86 -0.94 0.76
N 3.69 -0.24 1.43
N -1.07 3.50 0.38
H -2.60 0.01 -1.48
C -0.71 -2.46 -0.25
C 2.88 0.83 1.10
C -1.58 -0.14 -1.85
C -1.46 -1.52 -2.47
H 1.88 2.63 1.57
S 0.33 -0.96 1.75
C -0.85 -1.07 0.36
H -0.46 -1.63 -2.90
H -0.58 0.74 3.21
N -0.66 2.98 1.50
N 3.99 -0.83 0.37
H -1.39 0.63 -2.61
O 3.38 -0.15 -0.69
N 2.70 0.91 -0.18
C -0.60 0.02 -0.69
C -0.40 1.65 1.30
C -1.67 -2.61 -1.43
H -2.70 -2.56 -1.06
C -0.68 1.34 -0.01
O 1.33 1.17 2.95
H -2.17 -1.63 -3.29
H -1.54 -3.60 -1.88
H 0.32 -2.59 -0.59
N -1.09 2.51 -0.53
H -1.40 2.71 -1.46
C 0.11 0.76 2.37
H 0.42 -0.11 -1.07
H -0.91 -3.21 0.51

**CC(=O)O[C@H]1N[C@H]1CN, C5H10N2O2**

Harmonic vibrations (cm^-1): 48, 64, 90, 107, 125, 215, 254, 313, 368, 460, 519, 580, 613, 660, 813, 855, 872, 916, 965, 975, 999, 1040, 1059, 1072, 1088, 1158, 1179, 1227, 1249, 1270, 1287, 1328, 1382, 1409, 1440, 1481, 1488, 1505, 1513, 1655, 1814, 3032, 3067, 3083, 3143, 3156, 3184, 3194, 3501, 3541, 3589
Zero-point energy: 4.336 eV
Entropy at 298.15 K (vibrations below 60 cm^-1 counted as 60): 414.0 J/(mol K)
Rotational constants (GHz): 3.770, 0.854, 0.760

19
CC(=O)O[C@H]1N[C@H]1CN C5H10N2O2
C 0.77 -1.05 -0.91
H 0.78 -2.54 0.60
H 3.01 -2.07 1.26
C -0.33 -0.09 -1.08
H 1.29 0.59 -2.10
H -0.93 -0.09 -1.98
C -2.37 1.84 1.23
H 0.96 -1.72 -1.75
H 3.09 -0.78 0.28
O -1.72 2.11 -1.08
H -2.97 1.01 1.59
O -1.05 0.28 0.07
C 1.22 -1.56 0.42
N 1.03 0.39 -1.14
H -1.61 2.06 1.97
H 0.86 -0.88 1.20
N 2.67 -1.70 0.39
C -1.70 1.47 -0.06
H -2.99 2.72 1.07

**CC(=O)O[C@H]1N[C@@H]1CN, C5H10N2O2**

Harmonic vibrations (cm^-1): 42, 57, 72, 90, 168, 234, 270, 298, 346, 419, 507, 596, 607, 661, 808, 854, 890, 924, 974, 980, 1029, 1045, 1064, 1073, 1122, 1142, 1178, 1207, 1270, 1284, 1308, 1349, 1364, 1411, 1425, 1481, 1488, 1492, 1508, 1666, 1795, 3015, 3066, 3074, 3144, 3162, 3182, 3201, 3490, 3521, 3609
Zero-point energy: 4.337 eV
Entropy at 298.15 K (vibrations below 60 cm^-1 counted as 60): 415.3 J/(mol K)
Rotational constants (GHz): 3.601, 0.913, 0.807

19
CC(=O)O[C@H]1N[C@@H]1CN C5H10N2O2
O 0.22 0.41 1.49
C -0.30 -0.45 0.49
H 0.33 -1.30 0.30
H 0.23 -1.99 -1.93
C -1.17 -0.51 -1.95
N -1.72 -0.62 0.58
C 1.45 0.89 1.21
H -0.55 0.11 -2.60
H 2.99 1.97 2.18
H -2.19 -0.45 -2.33
O 2.06 0.61 0.21
N -0.78 -1.91 -1.91
H -1.35 1.17 -0.53
H -1.93 -1.58 0.29
H 1.70 1.39 3.27
C -1.15 0.10 -0.57
H 1.39 2.76 2.21
C 1.92 1.81 2.30
H -1.13 -2.40 -2.72

**NC(=O)c1ccnnc1O[C@H]1NCC[C@H]1CSc1ccccc1, C16H18N4O2S**

Harmonic vibrations (cm^-1): 21, 36, 45, 61, 71, 80, 80, 109, 116, 137, 162, 193, 223, 243, 259, 264, 293, 309, 335, 361, 381, 409, 415, 417, 444, 483, 501, 512, 565, 572, 613, 622, 623, 645, 656, 704, 710, 744, 749, 757, 760, 777, 810, 856, 859, 870, 890, 906, 916, 933, 951, 961, 989, 1000, 1007, 1013, 1017, 1044, 1061, 1072, 1092, 1106, 1112, 1120, 1132, 1137, 1160, 1174, 1178, 1184, 1196, 1211, 1227, 1235, 1271, 1291, 1297, 1306, 1320, 1342, 1354, 1363, 1372, 1388, 1412, 1430, 1456, 1465, 1470, 1473, 1495, 1512, 1540, 1594, 1617, 1620, 1630, 1631, 1750, 3004, 3032, 3049, 3057, 3087, 3114, 3118, 3144, 3180, 3184, 3192, 3200, 3200, 3208, 3216, 3581, 3632, 3730
Zero-point energy: 8.940 eV
Entropy at 298.15 K (vibrations below 60 cm^-1 counted as 60): 619.5 J/(mol K)
Rotational constants (GHz): 0.326, 0.247, 0.206

41
NC(=O)c1ccnnc1O[C@H]1NCC[C@H]1CSc1ccccc1 C16H18N4O2S
N -2.50 0.31 -2.28
C 1.82 -1.93 -0.50
C -3.02 -0.90 -2.16
C 0.11 1.78 0.30
C 1.30 1.98 1.23
C -1.50 -2.29 0.97
C 2.17 -0.66 -0.96
C 0.55 -2.32 -2.50
H -0.65 -2.40 2.80
H -3.14 -2.75 -1.03
C -0.43 3.44 1.92
H 0.15 1.68 3.04
H 0.36 1.85 -0.76
H 0.03 4.41 1.68
H 1.32 3.01 3.17
O -1.84 -3.46 0.89
O -0.37 0.41 0.52
H 1.88 2.80 0.80
C -1.29 -0.04 -0.35
C -2.71 -1.76 -1.11
H -1.26 3.61 2.60
H 0.73 -3.73 -0.89
C 0.63 2.50 2.50
H -1.30 3.25 -0.01
H 2.20 -2.26 0.46
C 1.70 -0.23 -2.21
C -1.82 -1.34 -0.15
C 1.01 -2.75 -1.26
H -0.53 -0.83 2.03
H -3.72 -1.18 -2.94
C 0.90 -1.07 -2.98
N -1.63 0.74 -1.36
H 1.97 0.75 -2.57
N -0.86 -1.78 2.04
H 0.53 -0.72 -3.93
C 2.24 0.80 1.43
N -0.86 2.72 0.72
S 3.25 0.39 -0.03
H 1.71 -0.10 1.75
H -0.09 -2.97 -3.10
H 2.97 1.04 2.20

**NC(=O)c1ccnnc1O[C@H]1NCC[C@@H]1CSc1ccccc1, C16H18N4O2S**

Harmonic vibrations (cm^-1): 3, 19, 23, 31, 40, 45, 60, 82, 115, 137, 163, 185, 220, 241, 250, 265, 288, 324, 343, 355, 383, 405, 407, 416, 420, 493, 499, 568, 603, 622, 623, 649, 651, 696, 703, 708, 733, 748, 750, 757, 772, 799, 813, 826, 854, 859, 891, 893, 914, 919, 926, 967, 987, 1005, 1006, 1016, 1016, 1025, 1045, 1068, 1093, 1097, 1111, 1119, 1128, 1135, 1164, 1174, 1178, 1189, 1199, 1220, 1231, 1250, 1266, 1289, 1292, 1306, 1310, 1330, 1346, 1352, 1363, 1388, 1410, 1430, 1455, 1460, 1470, 1474, 1501, 1514, 1540, 1591, 1620, 1623, 1629, 1633, 1755, 3014, 3055, 3067, 3086, 3094, 3114, 3118, 3178, 3182, 3186, 3196, 3201, 3202, 3211, 3218, 3577, 3587, 3727
Zero-point energy: 8.944 eV
Entropy at 298.15 K (vibrations below 60 cm^-1 counted as 60): 629.5 J/(mol K)
Rotational constants (GHz): 0.340, 0.179, 0.146

41
NC(=O)c1ccnnc1O[C@H]1NCC[C@@H]1CSc1ccccc1 C16H18N4O2S
H 3.00 1.05 1.87
H -4.42 -0.40 1.69
C -2.68 1.83 -0.94
C 1.42 -2.78 -2.84
C -2.40 2.00 0.42
H -0.65 1.77 2.70
N -0.52 -2.99 -1.46
H 0.41 3.16 2.52
H -0.63 0.31 0.24
H 4.36 0.53 -2.18
C 0.23 -3.40 -2.46
C -3.94 0.22 0.95
C 0.97 -1.27 -1.08
H 2.94 0.45 -1.15
C 1.62 -0.52 2.50
S -1.24 3.25 0.89
C 0.95 1.50 1.27
N -0.14 -1.92 -0.76
H -2.85 1.35 2.42
H -3.80 0.73 -2.39
H 1.97 1.53 3.20
C -4.21 0.05 -0.40
C -3.59 0.86 -1.34
H 1.52 -0.76 3.55
C 2.00 0.96 2.27
C 1.83 -1.67 -2.14
H -4.90 -0.72 -0.72
C -3.04 1.20 1.36
H -2.17 2.44 -1.67
H 0.03 -1.58 1.60
H 2.02 -3.13 -3.66
C 0.35 0.22 0.71
H 1.41 2.09 0.47
C -0.09 2.36 1.97
O 3.75 -1.49 -3.50
N 0.33 -0.64 1.82
O 1.29 -0.19 -0.36
C 3.12 -1.02 -2.57
H 2.38 -1.17 2.07
H -0.14 -4.28 -2.99
N 3.51 0.07 -1.89